## Bonds broken and formed, calculated (isolated molecules, 298.15 K, bond dissociation enthalpies in kcal/mol, from a machine-learned potential, ±0.6 kcal/mol)

COc1cccc(CCC(N)=O)c1 + N → COc1cccc(N)c1 + CCC(N)=O; broken C-C in COc1cccc(CCC(N)=O)c1 104.1, N-H in N 107.2; formed C-N in COc1cccc(N)c1 104.0, C-H in CCC(N)=O 101.6; ΔH 211.3 - 205.6 = 5.7 kcal/mol